## Geometry of OC/C=C/CO, C4H8O2 (computed, gas phase, Å, at the energy minimum)

Rotational constants (GHz): 15.365, 1.268, 1.235

14
OC/C=C/CO
C 0.12 0.49 -1.88
O 0.86 -0.01 2.79
C 0.12 -0.28 -0.60
H 1.71 -0.07 2.36
C -0.11 0.28 0.59
H -1.72 0.08 -2.34
H -1.08 -0.37 2.39
H -0.00 1.56 -1.68
O -0.87 0.02 -2.78
H -0.28 1.35 0.67
C -0.12 -0.49 1.88
H 0.28 -1.35 -0.67
H 1.07 0.36 -2.40
H 0.01 -1.56 1.67